Isomers, calculated (gas phase, 298.15 K):

C4H7ClS (±0.7 kJ/mol)

isomer        ΔH relative to the lowest isomer listed (kJ/mol)
CS/C(C)=C/Cl  0
CS/C(C)=C\Cl  8

C10H16S (±2 kJ/mol)

isomer                                ΔH relative to the lowest isomer listed (kJ/mol)
CC(C)c1cscc1C(C)C                     0
C1C[C@@H]2CC[C@@H]3SC[C@@H]3[C@H]2C1  39
C1CC[C@@]23CSC[C@@H]2C[C@H]3C1        49
C#C[C@@H]1CCC[C@@H](C)[C@H]1SC        152
C=C[C@@H](S)C[C@H](C=C)C(=C)C         176
C#C[C@@H]1CCCCCC[C@H]1S               191
C=C[C@@H](C)S/C=C\C1CCC1              199
CS/C=C(\C1CCC1)C1CC1                  227

C9H17OP (±2 kJ/mol)

isomer                            ΔH relative to the lowest isomer listed (kJ/mol)
CP(C)CC(=O)CC1CCC1                0
CP(C)[C@@H]1CC[C@H]([C@H]2CO2)C1  43
C=C(CC)CO/C=C/P(C)C               66
CP(C)/C=C(\CCO)C1CC1              77

C8H12O2S (±0.9 kJ/mol)

isomer                             ΔH relative to the lowest isomer listed (kJ/mol)
CO[C@H]1C=C[C@H]([S@@](C)=O)C=C1   0
CO[C@H]1C=C[C@@H]([S@@](C)=O)C=C1  1